# Geometry, computed (isolated molecules, Å, at the energy minimum)

## CC(=O)O[C@](N)(C#N)CC1CC1, C8H12N2O2

24
C8H12N2O2
H 2.2317 -1.0107 0.3972
H -0.8497 1.6264 0.1841
H -0.1383 0.6655 3.0399
N 1.3738 -0.7462 0.8586
H 0.0422 2.3632 2.4027
H -1.8658 -0.7258 0.0141
C -1.0424 -0.4998 0.6915
H 1.0015 1.2459 -3.1840
C 0.1264 -2.4323 -0.2498
H -2.5917 0.7421 2.5682
C -1.0205 0.9672 1.0237
C -1.9657 1.4709 2.0749
O 0.2633 -0.2884 -1.2597
O 2.1931 -1.3109 -1.8127
H 1.4020 0.2177 1.1560
N -0.0613 -3.5552 -0.4470
H 0.2713 -0.1797 -3.9088
H 2.0357 0.0321 -3.9861
C 1.1498 0.1867 -3.3811
H -2.4233 2.4354 1.9217
C 0.2482 -0.9831 0.0293
H -1.1830 -1.0870 1.5995
C -0.4916 1.4259 2.3591
C 1.2945 -0.5602 -2.0914

Rotational constants (GHz): 1.438, 0.624, 0.523

## CP(C)[C@]1(Cl)CN[C@H](/C(=N/c2ccoc2)[N+](=O)[O-])[C@@H]1Br, C11H14BrClN3O3P

34
C11H14BrClN3O3P
C 1.5809 0.3109 1.6032
N -0.4976 -1.2779 -2.4656
N 1.7361 0.2218 0.1410
H 1.3956 1.3428 1.9078
H -2.2963 -1.0207 4.6603
O 0.1163 2.7374 -5.2644
H -1.1537 -1.4066 0.6217
C 0.6728 -0.4165 4.7915
O 0.0083 -1.7632 -3.4618
H 0.8973 -1.4813 4.7679
P -0.5170 0.0934 3.4930
Br -1.5098 1.0422 0.4921
H -1.3824 -2.2008 3.6975
C 0.3637 -0.5536 1.9794
C 0.2728 -0.2093 -1.7559
H 1.4841 3.1143 -3.7511
H -2.5489 -1.1005 2.9194
C 0.1354 1.3567 -3.5155
H 2.4682 -0.0524 2.1178
Cl 0.9326 -2.2730 2.1829
C -0.8525 1.7970 -5.4551
H 1.6482 1.1349 -0.2861
H 1.0087 -1.6642 -0.4261
C -1.8006 -1.1949 3.7056
C -0.8941 0.9214 -4.4273
C 0.6944 2.4640 -4.0782
O -1.5745 -1.5893 -1.9762
H -1.4191 1.8878 -6.3625
H 1.5972 0.1514 4.6898
H 0.2326 -0.1613 5.7554
C 0.6739 -0.6226 -0.3763
C -0.4518 -0.5835 0.6819
H -1.5737 0.0937 -4.3372
N 0.5529 0.9018 -2.2690

Rotational constants (GHz): 0.516, 0.138, 0.131